**Conformers (computed, isolated molecules, atoms numbered as in the SMILES, hydrogens last, machine-learned potential, ±0.4 kJ/mol)**

C[C@@H]([C@H]1Cc2ncnc(C(F)(F)F)c2S1)N1CCC[C@@H](C(=O)O)C1

conformer  shape                                                                                                                                                                        energy above the lowest (kJ/mol)
1          C1-C2-C3-C4 -180°; N8-C9-C10-F11 157°; C1-C2-N16-C17 -54°; C19-C20-C21-O22 112°; C20-C21-O23-H40 179°; C2 on N16 equatorial; C21 on C20 equatorial                           0.00
2          C1-C2-C3-C4 -73°; N8-C9-C10-F11 159°; C1-C2-N16-C17 -70°; C19-C20-C21-O22 -11°; C20-C21-O23-H40 178°; C2 on N16 equatorial; C21 on C20 axial                                 7.89
3          C1-C2-C3-C4 -175°; N8-C9-C10-F11 -90°; C1-C2-N16-C17 151°; C19-C20-C21-O22 2°; C20-C21-O23-H40 -180°; C2 on N16 equatorial; C21 on C20 equatorial                            8.31
4          C1-C2-C3-C4 81°; N8-C9-C10-F11 33°; C1-C2-N16-C17 -24°; C19-C20-C21-O22 7°; C20-C21-O23-H40 -180°; C2 on N16 equatorial; C21 on C20 equatorial                               14.47
5          C1-C2-C3-C4 49°; N8-C9-C10-F11 28°; C1-C2-N16-C17 -76°; C19-C20-C21-O22 -88°; C20-C21-O23-H40 -1°; C2 on N16 equatorial; C21 on C20 axial; hydrogen bond O23-H···N16 1.79 Å  17.81

COC(=O)c1cc(C(C)C)n[nH]1

conformer  shape                                                energy above the lowest (kJ/mol)
1          C1-O2-C3-O4 0°; O2-C3-C5-C6 0°; C6-C7-C8-C9 62°      0.00
2          C1-O2-C3-O4 0°; O2-C3-C5-C6 -1°; C6-C7-C8-C9 -120°   0.87
3          C1-O2-C3-O4 0°; O2-C3-C5-C6 0°; C6-C7-C8-C9 119°     0.92
4          C1-O2-C3-O4 0°; O2-C3-C5-C6 180°; C6-C7-C8-C9 -62°   3.57
5          C1-O2-C3-O4 0°; O2-C3-C5-C6 180°; C6-C7-C8-C9 -118°  4.56

O=C(Oc1ccccc1)c1nccnn1

conformer  shape                                                  energy above the lowest (kJ/mol)
1          O1-C2-O3-C4 1°; C2-O3-C4-C5 60°; O1-C2-C10-N11 -1°     0.00
2          O1-C2-O3-C4 0°; C2-O3-C4-C5 -92°; O1-C2-C10-N11 1°     0.67
3          O1-C2-O3-C4 -1°; C2-O3-C4-C5 56°; O1-C2-C10-N11 136°   0.69
4          O1-C2-O3-C4 -1°; C2-O3-C4-C5 122°; O1-C2-C10-N11 143°  1.02
5          O1-C2-O3-C4 0°; C2-O3-C4-C5 62°; O1-C2-C10-N11 179°    1.79

COCc1cc(C(=O)OC)n[nH]1

conformer  shape                                                                      energy above the lowest (kJ/mol)
1          C1-O2-C3-C4 72°; O2-C3-C4-C5 -141°; C5-C6-C7-O8 0°; C6-C7-O9-C10 -180°     0.00
2          C1-O2-C3-C4 180°; O2-C3-C4-C5 171°; C5-C6-C7-O8 0°; C6-C7-O9-C10 180°      0.52
3          C1-O2-C3-C4 -72°; O2-C3-C4-C5 142°; C5-C6-C7-O8 -180°; C6-C7-O9-C10 -180°  3.54
4          C1-O2-C3-C4 179°; O2-C3-C4-C5 180°; C5-C6-C7-O8 180°; C6-C7-O9-C10 -180°   4.15

NC[C@@H](CC=O)Cc1ccc([N+](=O)[O-])cc1

conformer  shape                                                                                        energy above the lowest (kJ/mol)
1          H17-N1-C2-C3 -178°; N1-C2-C3-C4 48°; C2-C3-C4-C5 -81°; C3-C4-C5-O6 -28°; C2-C3-C7-C8 174°    0.00
2          H17-N1-C2-C3 -69°; N1-C2-C3-C4 178°; C2-C3-C4-C5 -170°; C3-C4-C5-O6 -114°; C2-C3-C7-C8 -60°  0.08
3          H17-N1-C2-C3 -79°; N1-C2-C3-C4 -60°; C2-C3-C4-C5 -163°; C3-C4-C5-O6 4°; C2-C3-C7-C8 66°      0.43
4          H17-N1-C2-C3 -76°; N1-C2-C3-C4 167°; C2-C3-C4-C5 65°; C3-C4-C5-O6 -1°; C2-C3-C7-C8 178°      2.89
5          H17-N1-C2-C3 -174°; N1-C2-C3-C4 49°; C2-C3-C4-C5 -76°; C3-C4-C5-O6 -45°; C2-C3-C7-C8 -64°    3.18

C/N=C(\CN(C)C)c1ccccc1

conformer  shape                                                 energy above the lowest (kJ/mol)
1          N2-C3-C4-N5 -113°; C3-C4-N5-C6 65°; N2-C3-C8-C9 -4°   0.00
2          N2-C3-C4-N5 -63°; C3-C4-N5-C6 171°; N2-C3-C8-C9 -22°  0.67
3          N2-C3-C4-N5 70°; C3-C4-N5-C6 63°; N2-C3-C8-C9 -27°    2.58